# Conformers, computed (isolated molecules, atoms numbered as in the SMILES, hydrogens last, machine-learned potential, ±0.004 eV)

## FCC=C=Cc1ccccc1

conformer,shape,energy above the lowest (eV)
1,F1-C2-C3-C4 -120°; C4-C5-C6-C7 -4°,0.000
2,F1-C2-C3-C4 119°; C4-C5-C6-C7 179°,0.007

## FCC=C=Cc1cccs1

conformer,shape,energy above the lowest (eV)
1,F1-C2-C3-C4 121°; C4-C5-C6-C7 179°,0.000
2,F1-C2-C3-C4 119°; C4-C5-C6-C7 4°,0.037

## N#CC=C=CC(F)F

conformer,shape,energy above the lowest (eV)
1,C4-C5-C6-F7 -123°,0.000
2,C4-C5-C6-F7 127°,0.032

## N#CC=C=CC1CC1

conformer,shape,energy above the lowest (eV)
1,C4-C5-C6-C7 -146°,0.000
2,C4-C5-C6-C7 10°,0.011
3,C4-C5-C6-C7 79°,0.021